Enthalpies of homolysis of CC(C)c1cnoc1, calculated (isolated molecules, 298.15 K, some bonds left out, ±1.9 kJ/mol):

bond	radicals formed	enthalpy of homolysis (kJ/mol)
C-H	CC(C)c1[c]onc1 + hydrogen atom, [H]	496.6
C-H	CC(C)c1[c]noc1 + hydrogen atom, [H]	486.4
C-C	isopropyl radical, C[CH]C + [c]1cnoc1	457.6
C-H	[CH2]C(C)c1cnoc1 + hydrogen atom, [H]	426.6
C-C	methyl radical, [CH3] + C[CH]c1cnoc1	327.2